Conformers of CC(=O)C[C@H]1N[C@@H]1[C@@H]1CO1 (computed, isolated molecules, atoms numbered as in the SMILES, hydrogens last, machine-learned potential, ±0.1 kcal/mol)

conformer: shape | ΔE (kcal/mol)
- 1: C1-C2-C4-C5 98°; C2-C4-C5-N6 -33°; N6-C7-C8-C9 44° | 0.00
- 2: C1-C2-C4-C5 -175°; C2-C4-C5-N6 -152°; N6-C7-C8-C9 45° | 0.07
- 3: C1-C2-C4-C5 -87°; C2-C4-C5-N6 80°; N6-C7-C8-C9 45°; hydrogen bond N6-H···O10 2.29 Å | 0.14
- 4: C1-C2-C4-C5 12°; C2-C4-C5-N6 74°; N6-C7-C8-C9 44° | 1.30